**Calculated isomers (gas phase, 298.15 K, ±0.2 kcal/mol)**

C8H14FNO4:

isomer: enthalpy above the lowest of these (kcal/mol)
CO[C@@H]1[C@@H](F)C[C@H]([N+](=O)[O-])[C@@]1(C)OC: 0.0
CO[C@@H]1[C@@H](F)C[C@H]([N+](=O)[O-])[C@]1(C)OC: 0.5
CO[C@@H]1[C@@H](F)C[C@@H]([N+](=O)[O-])[C@]1(C)OC: 0.4
CO[C@@H]1[C@@H](F)C[C@@H]([N+](=O)[O-])[C@@]1(C)OC: 0.7

C11H11F4N5O3:

COC(=O)N(C)c1cc(/C(=C(/F)NC(C)=O)C(F)(F)F)nnn1: 0.0
COC(=O)N(C)c1cc(/C(=C(\F)NC(C)=O)C(F)(F)F)nnn1: 5.6

C9H15NO:

C=CCC/C(CC(C)=O)=N\C: 0.0
C=CCC/C(CC(C)=O)=N/C: 0.6

C12H10:

C#C/C=C\C(=C)c1ccccc1: 1.8
C#C/C=C/C(=C)c1ccccc1: 0.0

C11H20N2OS:

OCC[C@@H]1CS[C@@H]2CNC[C@H]3CN[C@@H]3[C@@H]12: 2.6
OCC[C@@H]1CS[C@@H]2CNC[C@@H]3CN[C@@H]3[C@@H]12: 0.0
OCC[C@@H]1CS[C@@H]2CNC[C@@H]3CN[C@H]3[C@@H]12: 7.0
OCC[C@@H]1CS[C@@H]2CNC[C@H]3CN[C@@H]3[C@H]12: 6.1

C8H12O:

C1C[C@@H]2[C@H](C1)[C@H]2[C@@H]1CO1: 0.0
C1C[C@@H]2[C@H](C1)[C@@H]2[C@@H]1CO1: 3.6